# Deprotonation enthalpy by substituent, computed (gas phase, 298.15 K, machine-learned potential, ±0.03 eV)

substituent	molecule	product	deprotonation enthalpy (eV)
nitro	CN(C)c1cccc(NC(=O)C[N+](=O)[O-])c1	CN(C)c1cccc(NC(=O)[CH-][N+](=O)[O-])c1	14.162
carboxy	CN(C)c1cccc(NC(=O)CC(=O)O)c1	CN(C)c1cccc(NC(=O)[CH-]C(=O)O)c1	14.545
methylsulfonyl	CN(C)c1cccc(NC(=O)CS(C)(=O)=O)c1	CN(C)c1cccc(NC(=O)[CH-]S(C)(=O)=O)c1	14.685
methoxycarbonyl	COC(=O)CC(=O)Nc1cccc(N(C)C)c1	COC(=O)[CH-]C(=O)Nc1cccc(N(C)C)c1	14.723
carbamoyl	CN(C)c1cccc(NC(=O)CC(N)=O)c1	CN(C)c1cccc(NC(=O)[CH-]C(N)=O)c1	14.808
trifluoromethyl	CN(C)c1cccc(NC(=O)CC(F)(F)F)c1	CN(C)c1cccc(NC(=O)[CH-]C(F)(F)F)c1	15.202
mercapto	CN(C)c1cccc(NC(=O)CS)c1	CN(C)c1cccc(NC(=O)[CH-]S)c1	15.409
methylthio	CSCC(=O)Nc1cccc(N(C)C)c1	CS[CH-]C(=O)Nc1cccc(N(C)C)c1	15.435
aminomethyl	CN(C)c1cccc(NC(=O)CCN)c1	CN(C)c1cccc(NC(=O)[CH-]CN)c1	15.846
tert-butyl	CN(C)c1cccc(NC(=O)CC(C)(C)C)c1	CN(C)c1cccc(NC(=O)[CH-]C(C)(C)C)c1	15.853
methoxy	COCC(=O)Nc1cccc(N(C)C)c1	CO[CH-]C(=O)Nc1cccc(N(C)C)c1	16.009
amino	CN(C)c1cccc(NC(=O)CN)c1	CN(C)c1cccc(NC(=O)[CH-]N)c1	16.013